Calculated tautomers (isolated molecules, 298.15 K, ±0.02 eV):

{"tautomer_a": "O=C1CN(CCO)N=N1", "tautomer_b": "OCCn1cc(O)nn1", "delta_h_a_to_b_ev": -0.537, "delta_g_a_to_b_ev": -0.527}
{"tautomer_a": "CC(O)=NC1=C(O)CCC(C)C1", "tautomer_b": "CC(=O)NC1CC(C)CCC1=O", "delta_h_a_to_b_ev": -0.875, "delta_g_a_to_b_ev": -0.903}
{"tautomer_a": "CC(=O)NC1CC(C)CC=C1O", "tautomer_b": "CC(=O)NC1CC(C)CCC1=O", "delta_h_a_to_b_ev": -0.422, "delta_g_a_to_b_ev": -0.442}
{"tautomer_a": "C=C(O)NC1=C(O)CCC(C)C1", "tautomer_b": "CC(=O)NC1CC(C)CCC1=O", "delta_h_a_to_b_ev": -1.422, "delta_g_a_to_b_ev": -1.448}
{"tautomer_a": "CC(O)=NC1CC(C)CC=C1O", "tautomer_b": "CC(=O)NC1CC(C)CCC1=O", "delta_h_a_to_b_ev": -1.078, "delta_g_a_to_b_ev": -1.087}
{"tautomer_a": "COC(=O)C1C=Nc2cc(CO)ccc21", "tautomer_b": "COC(=O)c1c[nH]c2cc(CO)ccc12", "delta_h_a_to_b_ev": -0.703, "delta_g_a_to_b_ev": -0.697}
{"tautomer_a": "COC(O)=C1C=Nc2cc(CO)ccc21", "tautomer_b": "COC(=O)c1c[nH]c2cc(CO)ccc12", "delta_h_a_to_b_ev": -1.291, "delta_g_a_to_b_ev": -1.273}